Computed bond dissociation enthalpies (gas phase, 298.15 K, machine-learned potential, ±0.6 kcal/mol)

CCc1ccnc(OC(C)=O)n1

bond: radicals formed; bond dissociation enthalpy (kcal/mol)
C-H: CCc1[c]cnc(OC(C)=O)n1 + [H]; 115.2
C-H: CCc1c[c]nc(OC(C)=O)n1 + [H]; 107.7
C-H: [CH2]Cc1ccnc(OC(C)=O)n1 + [H]; 102.1
C-O: CCc1ccn[c]n1 + CC([O])=O; 101.0
C-C: [CH2]C + CC(=O)Oc1n[c]ccn1; 100.7
C-H: [CH2]C(=O)Oc1nccc(CC)n1 + [H]; 98.9
C-C: CCc1ccnc(O[C]=O)n1 + [CH3]; 93.0
C-H: C[CH]c1ccnc(OC(C)=O)n1 + [H]; 88.1
C-O: CCc1ccnc([O])n1 + C[C]=O; 86.6
C-C: [CH3] + [CH2]c1ccnc(OC(C)=O)n1; 80.4

c1ccc(-c2cccnc2C2CC2)cc1

C-C: [c]1ccccc1 + [c]1cccnc1C1CC1; 116.7
C-H: [c]1cnc(C2CC2)c(-c2ccccc2)c1 + [H]; 113.5
C-H: [c]1ccccc1-c1cccnc1C1CC1 + [H]; 113.0
C-H: [c]1ccc(-c2cccnc2C2CC2)cc1 + [H]; 112.9
C-H: [c]1cccc(-c2cccnc2C2CC2)c1 + [H]; 112.6
C-H: [c]1ccnc(C2CC2)c1-c1ccccc1 + [H]; 112.2
C-H: [CH]1CC1c1ncccc1-c1ccccc1 + [H]; 108.9
C-C: [c]1ncccc1-c1ccccc1 + [CH]1CC1; 108.7
C-H: [c]1ccc(-c2ccccc2)c(C2CC2)n1 + [H]; 106.9
C-H: c1ccc(-c2cccnc2[C]2CC2)cc1 + [H]; 100.5